Geometry (computed, gas phase, Å, at the energy minimum):

**CC(=O)[C@@]12NSC[C@@H]1C[C@H](CN)C[C@H]2C(=O)Oc1nncs1, C13H18N4O3S2**

40
CC(=O)[C@@]12NSC[C@@H]1C[C@H](CN)C[C@H]2C(=O)Oc1nncs1
H 3.4544 2.2443 -5.2073
C -0.3362 -1.7488 0.1493
O 1.8317 0.8897 -0.4285
H 1.7980 0.7361 4.9997
H -3.2931 -0.3389 -2.2917
C 2.7905 2.3688 -4.3672
O -0.3300 -0.9308 -2.5043
C -0.1611 0.7726 1.7031
C 1.2606 2.2354 -2.6147
N 2.6806 3.4940 -3.7262
H -1.2578 1.6086 0.0418
H -1.1030 -3.7551 0.5108
H 0.3638 1.6838 1.9855
S 1.8028 1.0899 -3.7827
H -0.0194 -0.4735 4.1227
C 0.6654 -0.4487 2.0904
O 0.2914 1.9406 -1.7038
C -1.2319 -2.9388 -0.1968
H 2.6009 0.7088 3.5894
H 0.5552 -2.5948 1.9008
C 0.6922 1.1881 -0.6180
H -2.4632 -0.5265 1.2393
N 1.7807 3.4136 -2.6956
H 1.4432 -1.4107 3.8365
H 0.5947 -1.8051 -0.4151
C -1.2217 -0.4513 -1.8358
H -0.9853 -1.8252 2.2052
C -2.3952 0.2574 -2.4455
C -0.0456 -1.7183 1.6485
H -2.5577 1.2180 -1.9598
N 1.6744 0.7195 3.9971
H -2.2109 0.3937 -3.5067
C -0.5162 0.8281 0.2150
C -1.1291 -0.5031 -0.2970
C 0.9342 -0.4713 3.5879
N -2.4866 -0.6468 0.2328
H 1.6256 -0.3930 1.5713
S -2.9459 -2.2797 -0.1052
H -1.0599 -3.2977 -1.2082
H -1.0903 0.7668 2.2827

Rotational constants (GHz): 0.366, 0.187, 0.141

**O=C(O[C@@H]1CCCC[C@@H]2NCCCC[C@@H]21)C1CCCC1, C17H29NO2**

49
O=C(O[C@@H]1CCCC[C@@H]2NCCCC[C@@H]21)C1CCCC1
C 3.2578 -0.6220 0.5148
H 0.2875 2.6571 -1.1100
H 3.5954 -1.2008 -0.3424
H -1.4792 0.4992 -2.1919
H 3.5496 -1.2105 2.5702
C -1.9721 -2.9534 -1.4023
C -0.7349 2.2983 -1.2530
H 4.8110 0.7165 3.1980
C -0.2613 -1.4208 -0.2908
H -3.2195 -1.2607 -1.9043
H -2.1457 -3.5056 -2.3276
C -2.3779 -0.0214 0.3097
H -4.1099 -1.1998 0.6173
C 1.8201 -0.9964 0.7783
N -3.1769 0.9363 -0.4552
C -3.0118 2.3354 -0.0730
H -1.9229 -3.6974 -0.6014
O 1.2894 -1.0271 1.8629
O 1.1758 -1.2314 -0.3769
H 4.1223 1.0878 -0.4972
C -0.7046 0.7755 -1.4806
H -2.6389 -2.0617 0.9618
H -2.3510 0.2633 1.3722
H 4.9639 -1.5043 1.5638
H 5.6256 0.7855 1.6394
C -3.1544 -2.0312 -1.1326
C 4.1520 -0.8068 1.7590
C -0.8933 -0.0256 -0.1903
H 0.2576 0.5064 -1.9209
C 4.6668 0.5950 2.1260
H 2.3851 1.2528 -0.2655
H -3.5532 2.9377 -0.8054
H 3.9552 2.5666 1.4591
H 0.1571 -3.0030 -1.6321
H 2.7205 1.5251 2.1762
H -1.5080 3.8414 0.0319
H -3.4463 2.5489 0.9145
C 3.3044 0.8953 0.1988
C -1.5498 2.7535 -0.0458
C 3.6135 1.5365 1.5480
H -0.3082 0.4632 0.5907
C -0.6245 -2.2519 -1.5104
H -1.0862 2.3734 0.8667
H -1.1101 2.7888 -2.1533
H -0.4538 -1.9813 0.6243
H -4.1535 0.6898 -0.3641
H -4.0698 -2.6211 -1.2031
H -0.5981 -1.6237 -2.4020
C -3.0947 -1.3717 0.2486

Rotational constants (GHz): 0.541, 0.223, 0.181

**O=C(O[C@@H]1CCCC[C@H]2NCCCC[C@@H]21)C1CCCC1, C17H29NO2**

49
O=C(O[C@@H]1CCCC[C@H]2NCCCC[C@@H]21)C1CCCC1
H 2.7116 0.4274 -0.1894
H 0.0911 0.3471 -3.5617
C 2.9266 -0.6002 -2.0473
H 3.4933 -1.1321 -0.0422
C 1.3548 -1.2295 -0.0858
C 1.9802 0.3111 -2.8235
H -2.9481 -3.7408 -0.6576
C -1.9461 -2.8103 -2.3033
C -1.5996 -2.3056 0.1918
H 1.3888 -2.3098 -0.2548
C -1.3208 -1.5119 -2.8142
H 0.2408 0.4316 -0.8712
C 0.9629 3.2612 2.7392
C 2.6734 -0.6093 -0.5397
H -2.1056 2.7361 3.9642
H 1.2252 1.3971 3.7901
H 1.9376 3.6164 3.0699
H 0.6066 -2.1602 -2.2500
H -1.9976 -0.6668 -2.6525
H -2.7269 -3.1168 -3.0018
O -1.4244 1.7500 0.5178
H -2.1085 -2.3681 1.1539
H 0.8149 3.5818 1.7061
H 1.7965 1.2060 -2.2130
H 2.8818 -1.6111 -2.4603
H -0.7360 -2.9724 0.2463
C -1.0965 1.0312 1.4309
H -1.8417 3.2534 2.3004
C 0.1282 -0.6542 -0.8042
H 0.0484 3.6094 4.6557
C -0.1939 3.7575 3.6010
C -2.5551 -2.7537 -0.9080
C 0.8241 1.7440 2.8373
H -1.1887 -1.6028 -3.8936
H 2.4711 0.6510 -3.7361
O -0.9649 -0.3026 1.3238
H -0.4201 4.8125 3.4568
C -1.3541 2.8463 3.1850
H -0.9714 0.7009 3.5100
H -1.9619 -0.2940 -0.4628
H -1.1835 -3.5947 -2.3340
C 0.0695 -1.2060 -2.2541
H -3.4109 -2.0722 -0.9190
H 1.3473 1.2049 2.0473
H 3.9447 -0.2438 -2.2126
C -0.7113 1.4943 2.8131
C -1.1557 -0.8636 -0.0012
N 0.7457 -0.3543 -3.2379
H 1.2580 -1.0849 0.9912

Rotational constants (GHz): 0.504, 0.223, 0.180

**O=C(O[C@@H]1CCCC[C@H]2NCCCC[C@H]21)C1CCCC1, C17H29NO2**

49
O=C(O[C@@H]1CCCC[C@H]2NCCCC[C@H]21)C1CCCC1
H -2.1617 0.8916 6.0294
C -0.6965 0.3007 -0.6334
H -0.1881 0.0774 4.9188
H 1.8517 2.0920 -4.1738
H 3.5463 2.3569 -3.7847
C -2.2438 0.7463 4.9538
H -2.4400 -0.4178 -1.6195
H -0.4945 -1.1072 2.9710
H 1.1905 0.8531 0.1274
C 1.3789 -1.8717 -0.9855
C -2.6193 -0.6826 3.0855
C 2.8787 0.3645 -3.4477
C 1.6852 -0.4473 -1.4700
H 0.1872 1.8776 -2.5294
H 2.9590 2.1881 -1.3306
H -1.4231 -2.3505 -0.3919
H 0.3766 2.7210 -1.0022
H -1.0109 -0.3312 -2.6416
H -1.8516 -2.6546 -2.0606
C 0.2536 -2.6119 -1.7091
O -0.8019 1.7311 1.6221
H 2.6909 -0.2198 -1.0880
C 2.2126 2.4304 -2.0937
C -1.1378 -0.2281 2.9986
H 1.1658 -1.8414 0.0855
H -2.7641 -1.6847 2.6883
H 2.2951 -2.4555 -1.1062
H 0.4223 -2.5845 -2.7882
H -2.5484 -1.3818 5.1275
C 0.7809 0.6460 -0.8658
H 0.3104 -3.6658 -1.4281
H -0.4384 1.5724 4.0187
C -0.8803 0.6108 4.2673
H 1.8239 -1.3438 -3.2853
C -1.1541 -2.1104 -1.4209
H 3.7879 0.1519 -2.8637
H -3.2457 -0.0020 2.5047
H -4.0373 -0.5143 4.7485
C -0.9069 0.5328 1.7185
N 1.7432 -0.3999 -2.9357
C -2.9642 -0.5417 4.5661
C -1.3674 -0.6170 -1.6492
H 2.2019 3.5186 -2.1721
C 2.6330 1.8625 -3.4452
C 0.8269 1.9633 -1.6461
H 3.0675 0.0383 -4.4713
H -2.7834 1.6008 4.5409
O -0.8739 -0.3089 0.6719
H -1.2371 1.2461 -0.6048

Rotational constants (GHz): 0.674, 0.182, 0.159

**C[C@@H](CCC(=O)O)OC(=O)CCN, C8H15NO4**

28
C[C@@H](CCC(=O)O)OC(=O)CCN
C -1.0507 -1.8094 -2.7089
H 0.1530 -2.6949 -1.3323
O -0.1307 -1.8761 1.4543
H -1.4999 0.2176 1.8079
C 0.7749 1.3389 0.4591
C -0.5686 0.3181 2.3559
H 1.0569 1.7358 2.5254
H -1.5282 0.3059 -2.7955
C 0.2196 1.5324 1.8575
N -0.7246 -2.8933 -1.7953
O -0.3295 0.9024 -0.3619
C 1.3787 2.5966 -0.1225
C 0.1916 -0.9644 2.1716
O 1.0917 -0.3283 -1.5986
H 1.7667 2.4021 -1.1198
C -0.0314 0.0245 -1.3387
H -0.4364 2.4040 1.8748
H 1.5170 0.5404 0.4558
H -0.2437 -1.7277 -3.4349
H 0.6282 3.3842 -0.1793
O 1.3285 -0.9856 2.8994
C -1.2689 -0.4506 -2.0497
H 2.1994 2.9422 0.5053
H -0.7911 0.4369 3.4161
H 1.7584 -1.8284 2.7062
H -2.0888 -0.4865 -1.3325
H -1.4185 -2.9604 -1.0614
H -1.9537 -2.0762 -3.2581

Rotational constants (GHz): 0.998, 0.601, 0.442